Bond dissociation enthalpies, computed (gas phase, 298.15 K, some bonds left out, from a machine-learned potential, ±0.5 kcal/mol)

CC(C)CC=CCS(C)(=O)=O:

bond: radicals formed | bond dissociation enthalpy (kcal/mol)
C-H: CC(C)CC=[C]CS(C)(=O)=O + hydrogen atom ([H]) | 110.4
C-H: CC(C)C[C]=CCS(C)(=O)=O + hydrogen atom ([H]) | 108.4
C-C: [CH]=CCC(C)C + [CH2]S(C)(=O)=O | 105.5
C-H: [CH2]S(=O)(=O)CC=CCC(C)C + hydrogen atom ([H]) | 104.6
C-C: [CH2]C(C)C + [CH]=CCS(C)(=O)=O | 102.4
C-H: [CH2]C(C)CC=CCS(C)(=O)=O + hydrogen atom ([H]) | 102.0
C-H: C[C](C)CC=CCS(C)(=O)=O + hydrogen atom ([H]) | 97.2
C-C: methyl radical ([CH3]) + C[CH]CC=CCS(C)(=O)=O | 89.0
C-H: CC(C)CC=C[CH]S(C)(=O)=O + hydrogen atom ([H]) | 87.9
C-H: CC(C)[CH]C=CCS(C)(=O)=O + hydrogen atom ([H]) | 85.4
C-C: isopropyl radical (C[CH]C) + [CH2]C=CCS(C)(=O)=O | 73.6
C-S: CC(C)CC=CC[S](=O)=O + methyl radical ([CH3]) | 72.1
C-S: [CH2]C=CCC(C)C + C[S](=O)=O | 58.8

CC(C)CC=CC[N+](=O)[O-]:

C-H: CC(C)CC=[C]C[N+](=O)[O-] + hydrogen atom ([H]) | 111.0
C-H: CC(C)C[C]=CC[N+](=O)[O-] + hydrogen atom ([H]) | 108.7
C-C: [CH2]C(C)C + [CH]=CC[N+](=O)[O-] | 102.8
C-H: [CH2]C(C)CC=CC[N+](=O)[O-] + hydrogen atom ([H]) | 102.0
C-C: [CH]=CCC(C)C + [CH2][N+](=O)[O-] | 101.6
C-H: C[C](C)CC=CC[N+](=O)[O-] + hydrogen atom ([H]) | 97.3
C-C: methyl radical ([CH3]) + C[CH]CC=CC[N+](=O)[O-] | 89.0
C-H: CC(C)[CH]C=CC[N+](=O)[O-] + hydrogen atom ([H]) | 86.0
C-H: CC(C)CC=C[CH][N+](=O)[O-] + hydrogen atom ([H]) | 83.3
C-C: isopropyl radical (C[CH]C) + [CH2]C=CC[N+](=O)[O-] | 74.1
C-N: [CH2]C=CCC(C)C + O=[N+][O-] | 46.7

CC=CCC(=O)OO:

C-H: CC=[C]CC(=O)OO + hydrogen atom ([H]) | 111.0
C-H: C[C]=CCC(=O)OO + hydrogen atom ([H]) | 108.5
C-C: methyl radical ([CH3]) + [CH]=CCC(=O)OO | 102.4
C-C: [CH]=CC + [CH2]C(=O)OO | 97.3
O-H: CC=CCC(=O)O[O] + hydrogen atom ([H]) | 96.6
C-H: [CH2]C=CCC(=O)OO + hydrogen atom ([H]) | 87.7
C-O: CC=CC[C]=O + [O]O | 82.4
C-H: CC=C[CH]C(=O)OO + hydrogen atom ([H]) | 81.3
O-O: CC=CCC([O])=O + hydroxyl radical ([OH]) | 46.0